Conformers (calculated, isolated molecules, atoms numbered as in the SMILES, hydrogens last, from a machine-learned potential, ±0.4 kJ/mol)

**C(=CCCc1ccccc1)=COc1ccccc1**

{"conformer": "1", "shape": "C1-C2-C3-C4 6°; C2-C3-C4-C5 -72°; C3-C4-C5-C6 -177°; C1-C11-O12-C13 -129°; C11-O12-C13-C14 -166°", "delta_e_kj_per_mol": 0.00}
{"conformer": "2", "shape": "C1-C2-C3-C4 -3°; C2-C3-C4-C5 68°; C3-C4-C5-C6 11°; C1-C11-O12-C13 -137°; C11-O12-C13-C14 19°", "delta_e_kj_per_mol": 0.70}
{"conformer": "3", "shape": "C1-C2-C3-C4 -6°; C2-C3-C4-C5 -69°; C3-C4-C5-C6 -56°; C1-C11-O12-C13 -144°; C11-O12-C13-C14 24°", "delta_e_kj_per_mol": 4.18}
{"conformer": "4", "shape": "C1-C2-C3-C4 -119°; C2-C3-C4-C5 -63°; C3-C4-C5-C6 -77°; C1-C11-O12-C13 -141°; C11-O12-C13-C14 22°", "delta_e_kj_per_mol": 4.77}
{"conformer": "5", "shape": "C1-C2-C3-C4 -119°; C2-C3-C4-C5 -178°; C3-C4-C5-C6 -88°; C1-C11-O12-C13 -143°; C11-O12-C13-C14 24°", "delta_e_kj_per_mol": 5.42}

**Cc1ccc([SiH2]CC(=O)O)cc1**

{"conformer": "1", "shape": "C4-C5-Si6-C7 -79°; C5-Si6-C7-C8 47°; Si6-C7-C8-O9 71°; C7-C8-O10-H22 176°", "delta_e_kj_per_mol": 0.00}
{"conformer": "2", "shape": "C4-C5-Si6-C7 147°; C5-Si6-C7-C8 -45°; Si6-C7-C8-O9 105°; C7-C8-O10-H22 177°", "delta_e_kj_per_mol": 1.14}
{"conformer": "3", "shape": "C4-C5-Si6-C7 -73°; C5-Si6-C7-C8 173°; Si6-C7-C8-O9 -92°; C7-C8-O10-H22 -178°", "delta_e_kj_per_mol": 1.91}
{"conformer": "4", "shape": "C4-C5-Si6-C7 -94°; C5-Si6-C7-C8 69°; Si6-C7-C8-O9 111°; C7-C8-O10-H22 5°", "delta_e_kj_per_mol": 16.63}